Distorted molecules: computed positions (Å) and forces (kcal/mol/Å, ±0.2); atoms in the order of the SMILES, hydrogens last

Nc1ccc(C[C@H](Br)[C@H]2CO2)cc1

Energy above the relaxed shape: 236.5 kcal/mol

Positions:
N1 3.161 2.090 1.830
C2 2.008 1.586 1.542
C3 1.710 1.682 -0.033
C4 0.666 1.072 -0.575
C5 -0.446 0.831 0.225
C6 -1.745 0.246 -0.137
C7 -1.763 -1.061 -0.495
Br8 -1.854 -2.263 0.981
C9 -0.647 -1.836 -1.513
C10 -0.850 -2.559 -2.536
O11 -0.806 -1.391 -2.612
C12 -0.316 0.888 1.549
C13 0.925 1.193 2.213
H14 3.978 1.955 1.441
H15 3.305 1.708 2.820
H16 2.484 1.852 -0.670
H17 0.423 1.267 -1.589
H18 -2.046 0.673 -1.296
H19 -2.681 0.588 0.385
H20 -3.060 -1.511 -1.008
H21 0.313 -1.678 -1.032
H22 -0.226 -3.379 -3.020
H23 -1.783 -3.131 -2.440
H24 -1.319 0.455 2.320
H25 0.993 1.074 3.307

Forces:
N1 -16.4 18.8 204.6
C2 -91.7 -1.8 -215.4
C3 24.3 -38.4 115.0
C4 -52.9 33.9 -13.7
C5 -34.0 -27.3 31.7
C6 -48.9 150.9 -112.7
C7 -81.8 -234.1 -78.9
Br8 6.9 -23.2 43.0
C9 62.8 123.0 453.7
C10 -86.7 -518.9 -118.6
O11 -2.2 423.5 -313.9
C12 -28.5 -29.0 118.7
C13 -30.5 -13.7 51.8
H14 99.3 -24.3 -83.8
H15 8.7 34.4 -27.3
H16 55.0 27.2 -32.0
H17 9.1 -13.1 -28.9
H18 18.5 -7.9 57.4
H19 31.4 -9.8 2.1
H20 86.6 41.6 20.0
H21 7.9 -7.1 2.2
H22 12.9 41.2 10.6
H23 -21.6 14.0 -16.7
H24 76.7 37.1 -57.4
H25 -5.0 3.2 -11.4

Bond to hydrogen, length, relaxed length, force on H away from its neighbour:
N1–H14 0.915 1.006 127.9
N1–H15 1.071 1.007 -36.3
C3–H16 1.017 1.082 66.5
C4–H17 1.061 1.082 23.1
C6–H18 1.271 1.093 -59.4
C6–H19 1.125 1.090 -28.1
C7–H20 1.466 1.087 -96.4
C9–H21 1.085 1.083 6.9
C10–H22 1.138 1.081 -27.1
C10–H23 1.099 1.082 9.6
C12–H24 1.337 1.082 -102.6
C13–H25 1.103 1.082 -12.0

O=C(O)C(C(=O)O)C(F)(F)F

Energy above the relaxed shape: 19.4 kcal/mol

Positions:
O1 -0.314 -1.958 -0.059
C2 -0.755 -0.903 -0.444
O3 -1.724 -0.791 -1.347
C4 -0.265 0.445 0.039
C5 0.017 0.502 1.552
O6 -0.183 1.510 2.163
O7 0.510 -0.599 2.110
C8 1.001 0.813 -0.731
F9 0.724 0.776 -2.309
F10 1.996 -0.036 -0.477
F11 1.407 2.034 -0.415
H12 -1.967 -1.686 -1.624
H13 -0.999 1.214 -0.184
H14 0.506 -1.327 1.463

Forces:
O1 0.9 1.3 1.4
C2 -3.0 -3.4 -4.8
O3 1.0 0.8 2.5
C4 -1.1 2.5 -18.7
C5 3.8 1.5 4.1
O6 -0.3 -1.4 -2.0
O7 -0.6 0.7 -1.2
C8 3.1 3.0 -52.9
F9 19.4 2.0 109.7
F10 -15.4 11.4 -18.3
F11 -7.7 -17.2 -19.3
H12 0.3 0.1 -0.1
H13 -0.1 -0.5 0.0
H14 -0.2 -0.8 -0.3

Bond to hydrogen, length, relaxed length, force on H away from its neighbour:
O3–H12 0.968 0.968 -0.1
C4–H13 1.086 1.086 -0.3
O7–H14 0.974 0.974 0.8